**Bond dissociation enthalpy by substituent (computed, isolated molecules, 298.15 K, ±1.9 kJ/mol)**

{"substituent": "methylthio", "molecule": "CSC(C=O)NC(=O)c1ccccc1", "product": "CSC(C=O)NC(=O)c1[c]cccc1 + [H]", "bond_dissociation_enthalpy_kj_per_mol": 464.6}
{"substituent": "hydroxymethyl", "molecule": "O=CC(CO)NC(=O)c1ccccc1", "product": "O=CC(CO)NC(=O)c1[c]cccc1 + [H]", "bond_dissociation_enthalpy_kj_per_mol": 464.7}
{"substituent": "chloro", "molecule": "O=CC(Cl)NC(=O)c1ccccc1", "product": "O=CC(Cl)NC(=O)c1[c]cccc1 + [H]", "bond_dissociation_enthalpy_kj_per_mol": 464.7}
{"substituent": "aminomethyl", "molecule": "NCC(C=O)NC(=O)c1ccccc1", "product": "NCC(C=O)NC(=O)c1[c]cccc1 + [H]", "bond_dissociation_enthalpy_kj_per_mol": 464.9}
{"substituent": "phenyl", "molecule": "O=CC(NC(=O)c1ccccc1)c1ccccc1", "product": "O=CC(NC(=O)c1[c]cccc1)c1ccccc1 + [H]", "bond_dissociation_enthalpy_kj_per_mol": 465.0}
{"substituent": "bromo", "molecule": "O=CC(Br)NC(=O)c1ccccc1", "product": "O=CC(Br)NC(=O)c1[c]cccc1 + [H]", "bond_dissociation_enthalpy_kj_per_mol": 465.1}
{"substituent": "acetyl", "molecule": "CC(=O)C(C=O)NC(=O)c1ccccc1", "product": "CC(=O)C(C=O)NC(=O)c1[c]cccc1 + [H]", "bond_dissociation_enthalpy_kj_per_mol": 465.2}
{"substituent": "methoxy", "molecule": "COC(C=O)NC(=O)c1ccccc1", "product": "COC(C=O)NC(=O)c1[c]cccc1 + [H]", "bond_dissociation_enthalpy_kj_per_mol": 465.2}
{"substituent": "methyl", "molecule": "CC(C=O)NC(=O)c1ccccc1", "product": "CC(C=O)NC(=O)c1[c]cccc1 + [H]", "bond_dissociation_enthalpy_kj_per_mol": 465.2}
{"substituent": "ethyl", "molecule": "CCC(C=O)NC(=O)c1ccccc1", "product": "CCC(C=O)NC(=O)c1[c]cccc1 + [H]", "bond_dissociation_enthalpy_kj_per_mol": 465.2}
{"substituent": "tert-butyl", "molecule": "CC(C)(C)C(C=O)NC(=O)c1ccccc1", "product": "CC(C)(C)C(C=O)NC(=O)c1[c]cccc1 + [H]", "bond_dissociation_enthalpy_kj_per_mol": 465.3}
{"substituent": "amino", "molecule": "NC(C=O)NC(=O)c1ccccc1", "product": "NC(C=O)NC(=O)c1[c]cccc1 + [H]", "bond_dissociation_enthalpy_kj_per_mol": 465.3}
{"substituent": "dimethylamino", "molecule": "CN(C)C(C=O)NC(=O)c1ccccc1", "product": "CN(C)C(C=O)NC(=O)c1[c]cccc1 + [H]", "bond_dissociation_enthalpy_kj_per_mol": 465.3}
{"substituent": "ethynyl", "molecule": "C#CC(C=O)NC(=O)c1ccccc1", "product": "C#CC(C=O)NC(=O)c1[c]cccc1 + [H]", "bond_dissociation_enthalpy_kj_per_mol": 465.4}
{"substituent": "cyclopropyl", "molecule": "O=CC(NC(=O)c1ccccc1)C1CC1", "product": "O=CC(NC(=O)c1[c]cccc1)C1CC1 + [H]", "bond_dissociation_enthalpy_kj_per_mol": 465.5}
{"substituent": "cyano", "molecule": "N#CC(C=O)NC(=O)c1ccccc1", "product": "N#CC(C=O)NC(=O)c1[c]cccc1 + [H]", "bond_dissociation_enthalpy_kj_per_mol": 465.5}
{"substituent": "acetoxy", "molecule": "CC(=O)OC(C=O)NC(=O)c1ccccc1", "product": "CC(=O)OC(C=O)NC(=O)c1[c]cccc1 + [H]", "bond_dissociation_enthalpy_kj_per_mol": 465.6}
{"substituent": "carbamoyl", "molecule": "NC(=O)C(C=O)NC(=O)c1ccccc1", "product": "NC(=O)C(C=O)NC(=O)c1[c]cccc1 + [H]", "bond_dissociation_enthalpy_kj_per_mol": 466.2}
{"substituent": "mercapto", "molecule": "O=CC(S)NC(=O)c1ccccc1", "product": "O=CC(S)NC(=O)c1[c]cccc1 + [H]", "bond_dissociation_enthalpy_kj_per_mol": 466.4}
{"substituent": "methylsulfonyl", "molecule": "CS(=O)(=O)C(C=O)NC(=O)c1ccccc1", "product": "CS(=O)(=O)C(C=O)NC(=O)c1[c]cccc1 + [H]", "bond_dissociation_enthalpy_kj_per_mol": 466.5}

{"substituent": "tert-butyl", "molecule": "CC(C)CC(C)(C)C", "product": "[CH3] + C[CH]CC(C)(C)C", "bond_dissociation_enthalpy_kj_per_mol": 358.2}
{"substituent": "methylsulfonyl", "molecule": "CC(C)CS(C)(=O)=O", "product": "[CH3] + C[CH]CS(C)(=O)=O", "bond_dissociation_enthalpy_kj_per_mol": 360.4}
{"substituent": "mercapto", "molecule": "CC(C)CS", "product": "[CH3] + C[CH]CS", "bond_dissociation_enthalpy_kj_per_mol": 365.3}
{"substituent": "methyl", "molecule": "CCC(C)C", "product": "C[CH]CC + [CH3]", "bond_dissociation_enthalpy_kj_per_mol": 367.7}
{"substituent": "trifluoromethyl", "molecule": "CC(C)CC(F)(F)F", "product": "[CH3] + C[CH]CC(F)(F)F", "bond_dissociation_enthalpy_kj_per_mol": 368.1}
{"substituent": "dimethylamino", "molecule": "CC(C)CN(C)C", "product": "[CH3] + C[CH]CN(C)C", "bond_dissociation_enthalpy_kj_per_mol": 368.7}
{"substituent": "H", "molecule": "CC(C)C (isobutane)", "product": "[CH3] + C[CH]C", "bond_dissociation_enthalpy_kj_per_mol": 369.2}
{"substituent": "benzyl", "molecule": "CC(C)CCc1ccccc1", "product": "[CH3] + C[CH]CCc1ccccc1", "bond_dissociation_enthalpy_kj_per_mol": 369.3}
{"substituent": "carbamoyl", "molecule": "CC(C)CC(N)=O", "product": "[CH3] + C[CH]CC(N)=O", "bond_dissociation_enthalpy_kj_per_mol": 370.4}
{"substituent": "acetyl", "molecule": "CC(=O)CC(C)C", "product": "C[CH]CC(C)=O + [CH3]", "bond_dissociation_enthalpy_kj_per_mol": 370.5}
{"substituent": "amino", "molecule": "CC(C)CN", "product": "[CH3] + C[CH]CN", "bond_dissociation_enthalpy_kj_per_mol": 371.3}
{"substituent": "carboxy", "molecule": "CC(C)CC(=O)O", "product": "[CH3] + C[CH]CC(=O)O", "bond_dissociation_enthalpy_kj_per_mol": 371.3}
{"substituent": "methoxycarbonyl", "molecule": "COC(=O)CC(C)C", "product": "C[CH]CC(=O)OC + [CH3]", "bond_dissociation_enthalpy_kj_per_mol": 372.0}
{"substituent": "nitro", "molecule": "CC(C)C[N+](=O)[O-]", "product": "[CH3] + C[CH]C[N+](=O)[O-]", "bond_dissociation_enthalpy_kj_per_mol": 372.1}
{"substituent": "fluoro", "molecule": "CC(C)CF", "product": "[CH3] + C[CH]CF", "bond_dissociation_enthalpy_kj_per_mol": 372.4}
{"substituent": "phenyl", "molecule": "CC(C)Cc1ccccc1", "product": "[CH3] + C[CH]Cc1ccccc1", "bond_dissociation_enthalpy_kj_per_mol": 372.6}
{"substituent": "acetoxy", "molecule": "CC(=O)OCC(C)C", "product": "C[CH]COC(C)=O + [CH3]", "bond_dissociation_enthalpy_kj_per_mol": 373.2}
{"substituent": "acetamido", "molecule": "CC(=O)NCC(C)C", "product": "C[CH]CNC(C)=O + [CH3]", "bond_dissociation_enthalpy_kj_per_mol": 373.2}
{"substituent": "methoxy", "molecule": "COCC(C)C", "product": "C[CH]COC + [CH3]", "bond_dissociation_enthalpy_kj_per_mol": 374.5}
{"substituent": "cyano", "molecule": "CC(C)CC#N", "product": "[CH3] + C[CH]CC#N", "bond_dissociation_enthalpy_kj_per_mol": 377.5}

{"substituent": "phenyl", "molecule": "C#CC(C)(C)Cc1ccccc1", "product": "C#CC(C)(C)[CH]c1ccccc1 + [H]", "bond_dissociation_enthalpy_kj_per_mol": 379.7}
{"substituent": "ethynyl", "molecule": "C#CCC(C)(C)C#C", "product": "C#C[CH]C(C)(C)C#C + [H]", "bond_dissociation_enthalpy_kj_per_mol": 379.9}
{"substituent": "dimethylamino", "molecule": "C#CC(C)(C)CN(C)C", "product": "C#CC(C)(C)[CH]N(C)C + [H]", "bond_dissociation_enthalpy_kj_per_mol": 388.3}
{"substituent": "mercapto", "molecule": "C#CC(C)(C)CS", "product": "C#CC(C)(C)[CH]S + [H]", "bond_dissociation_enthalpy_kj_per_mol": 395.7}
{"substituent": "cyano", "molecule": "C#CC(C)(C)CC#N", "product": "C#CC(C)(C)[CH]C#N + [H]", "bond_dissociation_enthalpy_kj_per_mol": 396.9}
{"substituent": "carboxy", "molecule": "C#CC(C)(C)CC(=O)O", "product": "C#CC(C)(C)[CH]C(=O)O + [H]", "bond_dissociation_enthalpy_kj_per_mol": 399.3}
{"substituent": "hydroxy", "molecule": "C#CC(C)(C)CO", "product": "C#CC(C)(C)[CH]O + [H]", "bond_dissociation_enthalpy_kj_per_mol": 402.8}
{"substituent": "methoxy", "molecule": "C#CC(C)(C)COC", "product": "C#CC(C)(C)[CH]OC + [H]", "bond_dissociation_enthalpy_kj_per_mol": 403.7}
{"substituent": "carbamoyl", "molecule": "C#CC(C)(C)CC(N)=O", "product": "C#CC(C)(C)[CH]C(N)=O + [H]", "bond_dissociation_enthalpy_kj_per_mol": 406.0}
{"substituent": "cyclopropyl", "molecule": "C#CC(C)(C)CC1CC1", "product": "C#CC(C)(C)[CH]C1CC1 + [H]", "bond_dissociation_enthalpy_kj_per_mol": 410.2}
{"substituent": "isopropyl", "molecule": "C#CC(C)(C)CC(C)C", "product": "C#CC(C)(C)[CH]C(C)C + [H]", "bond_dissociation_enthalpy_kj_per_mol": 412.1}
{"substituent": "tert-butyl", "molecule": "C#CC(C)(C)CC(C)(C)C", "product": "C#CC(C)(C)[CH]C(C)(C)C + [H]", "bond_dissociation_enthalpy_kj_per_mol": 413.1}
{"substituent": "acetoxy", "molecule": "C#CC(C)(C)COC(C)=O", "product": "C#CC(C)(C)[CH]OC(C)=O + [H]", "bond_dissociation_enthalpy_kj_per_mol": 414.8}
{"substituent": "hydroxymethyl", "molecule": "C#CC(C)(C)CCO", "product": "C#CC(C)(C)[CH]CO + [H]", "bond_dissociation_enthalpy_kj_per_mol": 418.7}
{"substituent": "benzyl", "molecule": "C#CC(C)(C)CCc1ccccc1", "product": "C#CC(C)(C)[CH]Cc1ccccc1 + [H]", "bond_dissociation_enthalpy_kj_per_mol": 418.7}
{"substituent": "ethyl", "molecule": "C#CC(C)(C)CCC", "product": "C#CC(C)(C)[CH]CC + [H]", "bond_dissociation_enthalpy_kj_per_mol": 419.0}
{"substituent": "aminomethyl", "molecule": "C#CC(C)(C)CCN", "product": "C#CC(C)(C)[CH]CN + [H]", "bond_dissociation_enthalpy_kj_per_mol": 420.2}
{"substituent": "methylsulfonyl", "molecule": "C#CC(C)(C)CS(C)(=O)=O", "product": "C#CC(C)(C)[CH]S(C)(=O)=O + [H]", "bond_dissociation_enthalpy_kj_per_mol": 421.9}
{"substituent": "fluoro", "molecule": "C#CC(C)(C)CF", "product": "C#CC(C)(C)[CH]F + [H]", "bond_dissociation_enthalpy_kj_per_mol": 423.9}
{"substituent": "H", "molecule": "C#CC(C)(C)C (tert-butylacetylene)", "product": "C#CC([CH2])(C)C + [H]", "bond_dissociation_enthalpy_kj_per_mol": 431.8}